Calculated positions (Å) and forces (kcal/mol/Å, ±0.2), distorted molecules. Atoms in the order of the SMILES, hydrogens last

# CP(C)[C@@H](N[C@@H]1CO1)C(=O)O

Energy above the relaxed shape: 35.3 kcal/mol

atom x y z Fx Fy Fz
C1 -0.738 -1.984 -1.455 -65.9 46.3 -116.7
P2 -0.368 -0.169 -1.670 -32.4 -21.1 -7.6
C3 1.110 -0.349 -2.608 33.8 67.5 -89.8
C4 0.357 0.241 -0.053 29.1 -10.0 17.7
N5 -0.674 0.596 0.871 -15.2 8.9 26.9
C6 -0.235 1.451 1.939 -8.5 -32.2 21.6
C7 -1.137 2.470 2.495 -24.9 -20.2 11.1
O8 -0.063 2.782 1.637 22.4 39.2 -5.9
C9 1.087 -0.961 0.505 117.9 -83.8 17.3
O10 2.241 -1.361 0.193 -71.5 50.6 -5.7
O11 0.529 -1.770 1.483 -51.3 70.0 -33.6
H12 -1.568 -2.132 -0.854 -35.4 -5.8 30.8
H13 -1.130 -2.340 -2.566 24.5 20.6 60.8
H14 0.021 -2.582 -1.199 70.6 -47.6 23.5
H15 1.843 -0.982 -2.181 15.9 -17.2 8.8
H16 1.620 0.728 -2.774 -24.6 -51.3 14.3
H17 0.898 -0.632 -3.725 3.5 3.6 49.8
H18 1.129 1.022 -0.203 -8.6 -5.4 -0.6
H19 -1.490 0.998 0.424 2.8 0.0 -2.7
H20 0.499 1.000 2.646 -9.0 6.5 -20.7
H21 -2.133 2.542 2.032 11.0 3.6 7.1
H22 -1.082 2.714 3.576 4.0 2.5 -21.9
H23 -0.334 -1.261 1.560 11.8 -24.6 15.5

# CS(=O)(=O)/C=C\[C@@H]1C[C@H]1C=O

Energy above the relaxed shape: 6.1 kcal/mol

atom x y z Fx Fy Fz
C1 -0.564 1.166 2.810 -0.6 0.3 -0.7
S2 0.967 1.033 1.939 6.9 -18.5 6.0
O3 2.029 1.175 2.889 2.0 5.0 2.8
O4 0.893 1.901 0.801 -0.6 -4.8 -0.5
C5 1.036 -0.694 1.460 -74.5 71.6 -109.6
C6 0.480 -1.103 0.260 24.2 -1.1 45.0
C7 -0.256 -0.370 -0.774 2.3 2.5 5.6
C8 -1.239 -1.130 -1.609 1.0 -0.3 -0.1
C9 0.068 -0.732 -2.228 0.6 -1.1 0.0
C10 0.063 0.406 -3.177 -0.2 0.2 0.2
O11 -0.807 1.245 -3.198 -0.2 0.1 0.0
H12 -0.603 2.185 3.189 -0.1 0.1 -0.1
H13 -1.382 0.984 2.118 -0.4 0.0 0.0
H14 -0.571 0.454 3.630 0.3 0.1 -0.4
H15 1.510 -1.294 2.097 41.6 -53.5 54.9
H16 0.611 -2.164 0.067 -1.2 -1.4 -3.2
H17 -0.449 0.679 -0.617 -0.3 0.4 -0.2
H18 -1.381 -2.178 -1.392 0.0 -0.2 0.1
H19 -2.102 -0.583 -1.952 -0.4 0.4 0.1
H20 0.824 -1.489 -2.383 -0.6 0.4 0.2
H21 0.913 0.459 -3.875 0.3 -0.1 -0.2

# C[Si](C)(C)C(O)(O)C[C@@H]1CO1

Energy above the relaxed shape: 194.6 kcal/mol

atom x y z Fx Fy Fz
C1 0.556 3.015 0.062 181.4 -82.6 65.6
Si2 0.854 1.244 0.666 -29.7 -28.0 -35.5
C3 0.436 0.967 2.542 252.8 -125.2 -111.6
C4 2.519 0.502 -0.043 -62.2 -69.3 67.7
C5 -0.396 0.339 -0.446 -87.9 -91.9 245.0
O6 -1.864 0.743 -0.035 34.4 23.2 -23.0
O7 -0.244 0.556 -1.635 -10.7 -68.7 -234.9
C8 -0.655 -1.359 0.083 151.3 58.1 -351.9
C9 -1.679 -1.967 -0.832 -47.6 71.9 196.6
C10 -1.535 -3.238 -1.258 -30.9 -224.5 -44.4
O11 -1.613 -2.227 -2.097 48.4 96.3 -181.2
H12 -0.278 3.360 0.358 -129.4 66.8 69.8
H13 1.548 3.364 0.549 -42.4 20.1 -18.7
H14 0.576 3.114 -0.925 15.8 3.9 -97.3
H15 -0.428 1.202 2.610 -245.5 62.5 42.2
H16 1.216 1.403 3.015 37.1 52.7 48.9
H17 0.787 -0.099 2.656 -32.1 13.5 0.7
H18 2.706 -0.578 0.410 -17.9 43.6 -27.8
H19 2.492 0.488 -1.107 17.2 13.9 -12.0
H20 3.062 1.050 0.645 62.9 39.3 0.0
H21 -1.925 1.544 -0.598 -10.6 -11.9 15.9
H22 -0.723 -0.297 -2.197 40.2 79.8 39.0
H23 -0.754 -1.430 0.969 -43.5 -19.4 261.6
H24 0.482 -1.887 -0.234 -70.3 29.7 22.7
H25 -2.680 -1.881 -0.482 -19.2 27.8 8.6
H26 -2.352 -3.929 -1.619 -1.3 12.5 41.9
H27 -0.702 -3.887 -1.310 39.7 5.8 12.0

# C#CC[C@@H](F)CS(C)(=O)=O

Energy above the relaxed shape: 195.2 kcal/mol

atom x y z Fx Fy Fz
C1 -2.566 -2.535 -0.414 56.8 41.0 -37.6
C2 -1.873 -1.623 -0.939 -135.1 -193.1 95.5
C3 -1.499 -0.522 -1.534 162.2 100.1 -131.0
C4 -0.094 -0.181 -1.005 -23.6 58.2 116.3
F5 0.523 0.884 -1.453 10.9 44.4 -71.1
C6 0.098 0.230 0.651 -535.7 -50.7 -224.2
S7 1.218 0.309 1.531 377.2 44.0 -18.6
C8 2.026 1.853 0.794 196.2 -190.8 23.8
O9 2.052 -0.766 1.096 16.8 -32.5 11.1
O10 1.034 0.598 2.819 -47.1 29.0 195.7
H11 -2.898 -3.529 -0.137 2.5 17.8 1.5
H12 -1.116 -0.634 -2.766 -33.9 -1.7 70.4
H13 -2.038 0.346 -1.532 -48.2 43.6 5.1
H14 0.502 -0.956 -0.961 70.4 -98.0 -22.7
H15 -0.834 1.061 0.622 69.6 -25.5 17.2
H16 -0.854 -0.603 1.209 71.7 40.2 -26.8
H17 3.132 1.955 1.309 -69.0 -3.3 -20.1
H18 1.426 2.501 1.029 -136.5 174.0 45.5
H19 2.247 1.637 -0.209 -5.2 3.5 -30.1

# O=C1N[C@@H]([C@@H]2CO2)[C@@H]1F

Energy above the relaxed shape: 7.0 kcal/mol

atom x y z Fx Fy Fz
O1 -1.137 1.268 -2.552 -3.2 -6.6 4.1
C2 -0.742 0.993 -1.447 11.5 35.7 -46.9
N3 -1.250 0.383 -0.389 -49.0 -41.9 53.5
C4 -0.118 0.648 0.525 -0.4 -39.4 -37.0
C5 0.490 -0.596 1.121 -17.2 -2.1 -28.0
C6 0.375 -1.903 0.433 -0.8 16.3 1.9
O7 -0.474 -1.561 1.537 6.5 -1.8 6.9
C8 0.565 1.298 -0.706 33.0 -60.7 3.9
F9 0.952 2.550 -0.551 4.4 39.6 -0.4
H10 -2.172 -0.093 -0.184 39.0 20.7 -13.3
H11 -0.361 1.332 1.261 -10.6 34.5 34.9
H12 1.326 -0.406 1.761 7.0 -3.9 11.5
H13 1.148 -2.621 0.656 -1.7 -5.9 -0.9
H14 -0.147 -1.983 -0.521 6.3 1.3 6.0
H15 1.455 0.684 -1.051 -25.0 14.2 3.9

# C#C[C@@H](O)CC(=O)O

Energy above the relaxed shape: 127.0 kcal/mol

atom x y z Fx Fy Fz
C1 2.143 -1.259 1.340 254.4 17.4 196.8
C2 1.303 -1.138 0.615 -309.5 -17.5 -233.0
C3 -0.155 -1.384 -0.324 55.3 157.4 90.6
O4 -1.293 -1.586 0.494 17.3 14.6 -9.3
C5 -0.231 0.147 -1.187 -71.1 -30.7 101.8
C6 -0.557 1.356 -0.153 -43.9 -266.6 159.0
O7 -1.011 0.968 1.234 55.3 83.9 -171.4
O8 -0.425 2.402 -0.737 7.9 171.8 18.5
H9 3.006 -0.854 1.893 -21.7 -26.7 -7.8
H10 0.102 -2.017 -1.089 -4.8 -53.5 -25.5
H11 -1.494 -0.783 1.129 33.8 -32.7 -49.3
H12 -1.275 -0.010 -1.581 31.2 10.1 -19.4
H13 0.629 0.443 -1.762 -1.9 -7.7 -14.6
H14 -0.509 3.129 -0.020 -2.2 -19.9 -36.6

# C[S@@](=O)/C=C/C1CC1

Energy above the relaxed shape: 20.1 kcal/mol

atom x y z Fx Fy Fz
C1 0.935 3.192 -0.541 -63.9 -38.9 -51.6
S2 1.904 1.796 0.061 -28.5 -21.6 -10.6
O3 1.621 1.727 1.509 5.8 0.2 8.5
C4 0.854 0.447 -0.697 8.9 12.2 73.3
C5 0.244 -0.400 0.174 7.2 37.7 -26.0
C6 -0.595 -1.501 -0.255 20.4 16.6 -87.9
C7 -0.564 -2.711 0.578 -18.6 -58.2 -56.3
C8 -1.785 -1.921 0.470 -52.9 56.4 66.4
H9 -0.175 3.111 -0.139 56.1 6.7 -12.8
H10 1.457 4.072 -0.282 6.9 24.0 10.4
H11 0.868 3.114 -1.713 5.4 4.2 49.4
H12 0.842 0.439 -1.740 -2.7 -7.5 -34.3
H13 0.306 -0.209 1.240 7.1 2.5 0.6
H14 -0.657 -1.590 -1.398 5.3 -3.2 42.4
H15 0.101 -2.717 1.368 16.9 -0.2 39.5
H16 -0.636 -3.627 -0.014 10.1 2.1 11.3
H17 -2.025 -1.242 1.357 3.2 -25.5 -28.7
H18 -2.678 -2.199 -0.095 13.3 -7.5 6.3

# C=C/C=C(\C#N)C(=O)Cc1ccccc1

Energy above the relaxed shape: 259.6 kcal/mol

atom x y z Fx Fy Fz
C1 3.945 1.133 2.265 18.0 1.6 141.2
C2 2.507 1.052 2.396 140.4 19.8 -76.2
C3 2.053 1.357 1.077 -152.4 18.2 -88.5
C4 0.522 1.281 0.739 190.8 -49.8 172.0
C5 -0.129 0.709 1.913 173.2 119.2 -253.6
N6 -0.845 0.366 2.631 -200.8 -107.0 224.2
C7 -0.031 1.530 -0.456 120.8 126.5 -134.7
O8 0.719 2.124 -1.393 -44.8 -58.2 60.3
C9 -1.349 1.462 -0.598 -61.7 -89.6 -165.4
C10 -1.356 -0.389 -1.071 -87.5 144.5 203.7
C11 -2.099 -1.163 -0.093 64.0 184.4 -59.2
C12 -2.039 -2.363 -0.254 -5.6 -350.7 -38.3
C13 -1.379 -3.110 -1.510 -1.5 335.3 46.8
C14 -1.111 -2.075 -2.468 80.1 -43.6 -51.3
C15 -0.960 -0.547 -2.216 -24.8 -239.3 -42.5
H16 4.722 1.002 3.316 -62.9 -4.2 -64.0
H17 4.644 1.684 1.638 -27.2 -7.4 -24.9
H18 2.043 0.686 3.287 -12.2 -2.0 -2.1
H19 2.570 1.727 0.056 -9.6 -20.2 68.8
H20 -1.867 1.769 -1.514 18.5 13.5 8.2
H21 -1.960 1.425 0.132 -86.8 0.1 125.6
H22 -2.597 -0.635 0.584 -42.4 38.6 69.6
H23 -2.578 -3.176 0.416 23.3 47.2 -24.2
H24 -1.615 -3.995 -1.655 -32.6 -187.7 -34.8
H25 -0.510 -2.380 -3.473 -44.9 10.2 48.8
H26 -0.574 0.038 -2.847 68.6 100.5 -109.3